**Reaction energies, calculated (isolated molecules, 298.15 K, ±0.6 kcal/mol)**

| reaction | type | reaction enthalpy (kcal/mol) | Gibbs energy of reaction (kcal/mol) |
| --- | --- | --- | --- |
| NCOC(=O)CN + chlorine (ClCl) -> NCC(=O)OC(N)Cl + hydrogen chloride (Cl) | chlorination of a saturated carbon | -30.4 | -29.7 |
| NCOC(=O)CN + chlorine (ClCl) -> NCOC(=O)C(N)Cl + hydrogen chloride (Cl) | chlorination of a saturated carbon | -31.5 | -30.3 |
| N#CCCC(CO)c1ccc(N)cc1 + nitric acid (O[N+](=O)[O-]) -> N#CCCC(CO)c1ccc(N)cc1[N+](=O)[O-] + water (O) | nitration of the aromatic ring with nitric acid | -26.9 | -24.8 |
| N#CCCC(CO)c1ccc(N)cc1 + chlorine (ClCl) -> N#CCC(Cl)C(CO)c1ccc(N)cc1 + hydrogen chloride (Cl) | chlorination of a saturated carbon | -29.0 | -28.1 |
| CC(=O)OC1CCCC(OC(C)=O)C1 + methane (C) -> ethane (CC) + CC(=O)OC1CCCC(OC=O)C1 | exchange of groups with methane | 10.0 | 9.5 |
| CC(=O)OC1CCCC(OC(C)=O)C1 + chlorine (ClCl) -> CC(=O)OC1CC(Cl)CC(OC(C)=O)C1 + hydrogen chloride (Cl) | chlorination of a saturated carbon | -29.9 | -29.5 |
| CN(C)CCP(C)(C)=O + chlorine (ClCl) -> CN(C)C(Cl)CP(C)(C)=O + hydrogen chloride (Cl) | chlorination of a saturated carbon | -35.8 | -35.2 |
| CN(C)CCP(C)(C)=O + methane (C) -> CCN(C)C + trimethylphosphine oxide (CP(C)(C)=O) | exchange of groups with methane | 2.5 | 0.7 |
| C=Cc1ccc(C2CC2)o1 + chlorine (ClCl) -> C=Cc1ccc(C2CC2Cl)o1 + hydrogen chloride (Cl) | chlorination of a saturated carbon | -27.9 | -27.4 |
| C=Cc1ccc(C2CC2)o1 + hydrogen chloride (Cl) -> CC(Cl)c1ccc(C2CC2)o1 | addition of hydrogen chloride to the C=C bond | -12.3 | -1.8 |
| COC(=O)C=C=CC1CO1 + chlorine (ClCl) -> COC(=O)C=C=CC1(Cl)CO1 + hydrogen chloride (Cl) | chlorination of a saturated carbon | -29.5 | -28.5 |
| COC(=O)C=C=CC1CO1 + water (O) -> COC(=O)C=CC(O)C1CO1 | addition of water to the C=C bond | -23.3 | -11.1 |
| CCc1cnc(Br)nc1 + methane (C) -> ethane (CC) + Cc1cnc(Br)nc1 | exchange of groups with methane | 2.7 | 1.4 |
| CCc1cnc(Br)nc1 + hydrogen chloride (Cl) -> CCc1cnc(Cl)nc1 + hydrogen bromide (Br) | exchange of bromine for chlorine | 0.2 | 0.2 |
| CN=C(C)B(O)O + methane (C) -> ethane (CC) + CN=CB(O)O | exchange of groups with methane | 5.7 | 5.6 |
| CN=C(C)B(O)O + chlorine (ClCl) -> CC(=NCCl)B(O)O + hydrogen chloride (Cl) | chlorination of a saturated carbon | -28.0 | -27.2 |